Computed proton affinities of c1ccc(-c2ncc[nH]2)cc1 (isolated molecules, 298.15 K, ±0.5 kcal/mol)

ion formed,atom,proton affinity (kcal/mol)
c1ccc(-c2[nH]cc[nH+]2)cc1,N,232.2